## Acidities, computed (isolated molecules, 298.15 K, ±0.5 kcal/mol)

### COC(C)=NCS

ion formed: atom, deprotonation enthalpy (kcal/mol)
COC(C)=NC[S-]: S, 350.3

### COC(C)=NCS(C)=O

COC(C)=N[CH-]S(C)=O: C, 369.5
[CH2-]S(=O)CN=C(C)OC: C, 375.1

### COC(C)=NC[N+](=O)[O-]

COC(C)=N[CH-][N+](=O)[O-]: C, 350.1